# Reaction enthalpies from bond strengths, computed (gas phase, 298.15 K, bond dissociation enthalpies in kcal/mol, ±0.5 kcal/mol)

COCC(CBr)OC(C)=O + [H][H] -> CC(=O)OC(CO)CBr + C: ΔH -21.6 kcal/mol
  broken: O-C in COCC(CBr)OC(C)=O 84.2, H-H in [H][H] 104.1
  formed: O-H in CC(=O)OC(CO)CBr 105.2, C-H in C 104.7

O=Cc1ccnc(C=O)n1 + [H][H] -> O=Cc1ccncn1 + C=O: ΔH -2.1 kcal/mol
  broken: C-C in O=Cc1ccnc(C=O)n1 91.4, H-H in [H][H] 104.1
  formed: C-H in O=Cc1ccncn1 109.5, C-H in C=O 88.1